**Enthalpies of isomers of C9H14N2 (calculated, isolated molecules, 298.15 K, from a machine-learned potential, ±2 kJ/mol)**

isomer,relative enthalpy (kJ/mol)
N#C[C@@](N)(CC1CC1)C1CC1,211
C=C[C@@](N)(C#N)CC1CCC1,185
C=C(C)CN(C)/C=C/CC#N,178
CC(C)c1cc(C2CC2)n[nH]1,133
CC(C)c1cccc(NN)c1,99
CCc1ccc(C(C)C)nn1,98
CNc1ccccc1N(C)C,78
CC(C)c1cncc(CN)c1,33
NC[C@@H](N)Cc1ccccc1,27
CC(C)c1ccc(CN)cn1,24
CC(C)(C)c1cnccc1N,13
CC(C)(C)c1ccc(N)cn1,0